# Reaction energies (calculated, gas phase, 298.15 K, machine-learned potential, ±0.03 eV)

reaction                                                                           ΔH (eV)
OB(O)n1ccnc1 + nitric acid, O[N+](=O)[O-] ⇌ O=[N+]([O-])c1cn(B(O)O)cn1 + water, O  -1.222
OB(O)n1ccnc1 + nitric acid, O[N+](=O)[O-] ⇌ O=[N+]([O-])c1nccn1B(O)O + water, O    -0.887
OB(O)n1ccnc1 + chlorine, ClCl ⇌ OB(O)n1cncc1Cl + hydrogen chloride, Cl             -1.024
OB(O)n1ccnc1 + chlorine, ClCl ⇌ OB(O)n1cnc(Cl)c1 + hydrogen chloride, Cl           -1.212
OB(O)n1ccnn1 + chlorine, ClCl ⇌ OB(O)n1nncc1Cl + hydrogen chloride, Cl             -1.306
OB(O)n1ccnn1 + chlorine, ClCl ⇌ OB(O)n1cc(Cl)nn1 + hydrogen chloride, Cl           -1.431
OB(O)n1ccnn1 + nitric acid, O[N+](=O)[O-] ⇌ O=[N+]([O-])c1cnnn1B(O)O + water, O    -1.032
OB(O)n1ccnn1 + nitric acid, O[N+](=O)[O-] ⇌ O=[N+]([O-])c1cn(B(O)O)nn1 + water, O  -1.053
OB(O)n1cncn1 + nitric acid, O[N+](=O)[O-] ⇌ O=[N+]([O-])c1ncn(B(O)O)n1 + water, O  -0.922
OB(O)n1cncn1 + nitric acid, O[N+](=O)[O-] ⇌ O=[N+]([O-])c1ncnn1B(O)O + water, O    -0.710
OB(O)n1cncn1 + chlorine, ClCl ⇌ OB(O)n1cnc(Cl)n1 + hydrogen chloride, Cl           -0.858
OB(O)n1cncn1 + chlorine, ClCl ⇌ OB(O)n1ncnc1Cl + hydrogen chloride, Cl             -0.728